Isomers of C13H15ClO2 (computed, gas phase, 298.15 K, from a machine-learned potential, ±0.011 eV)

isomer: enthalpy above the lowest of these (eV)
C=C[C@H](OC/C=C\OC)c1ccc(Cl)cc1: 0.084
C=C[C@H](OC/C=C/OC)c1ccc(Cl)cc1: 0.000